Computed enthalpies of isomers (isolated molecules, 298.15 K):

C6H8N2O3 (±0.9 kJ/mol):

| isomer | ΔH relative to the lowest isomer listed (kJ/mol) |
| --- | --- |
| NC(=O)/C=C\C=N/CC(=O)O | 16.5 |
| NC(=O)/C=C\C=N\CC(=O)O | 3.1 |
| NC(=O)/C=C/C=N/CC(=O)O | 0.0 |
| NC(=O)/C=C/C=N\CC(=O)O | 7.2 |

C9H7FO (±2 kJ/mol):

| isomer | ΔH relative to the lowest isomer listed (kJ/mol) |
| --- | --- |
| C=Cc1cccc(F)c1C=O | 0.0 |
| FC1=C[C@@H]1Oc1ccccc1 | 219.0 |
| C#CCOc1cccc(F)c1 | 139.2 |

C12H23NO4 (±1.1 kJ/mol):

| isomer | ΔH relative to the lowest isomer listed (kJ/mol) |
| --- | --- |
| CCOC[C@@H]1CN(CC)C[C@]1(C(C)=O)C(O)O | 10.5 |
| CCOC[C@@H]1CN(CC)C[C@@]1(C(C)=O)C(O)O | 0.0 |